Computed heats of reaction (gas phase, 298.15 K, ±3 kJ/mol)

| reaction | ΔH (kJ/mol) |
| --- | --- |
| COC1CCN(C)C1 + chlorine (ClCl) → COC1CCN(CCl)C1 + hydrogen chloride (Cl) | -142 |
| COC1CCN(CO)C1 → COC1CCN(C=O)C1 + hydrogen ([H][H]) | 2 |
| COC1CCN(O)C1 + chlorine (ClCl) → COC1CC(Cl)N(O)C1 + hydrogen chloride (Cl) | -139 |
| COC1CCN(OC)C1 + chlorine (ClCl) → COC1CCN(OC)C1Cl + hydrogen chloride (Cl) | -131 |
| COC1CCN(SC)C1 + chlorine (ClCl) → COC1(Cl)CCN(SC)C1 + hydrogen chloride (Cl) | -144 |
| CON1CCC(C=O)C1 + methanol (CO) → COC(O)C1CCN(OC)C1 | -61 |
| CON1CCC(Cl)C1 + chlorine (ClCl) → CON1CC(Cl)CC1Cl + hydrogen chloride (Cl) | -127 |
| CON1CCC(O)C1 → CON1C=CCC1 + water (O) | 40 |
| CON1CCC(SC)C1 + hydrogen peroxide (OO) → CON1CCC(S(C)=O)C1 + water (O) | -226 |
| CON1CCCC1 + chlorine (ClCl) → ClCON1CCCC1 + hydrogen chloride (Cl) | -138 |
| CS(=O)(=O)N1CCCC1 + chlorine (ClCl) → O=S(=O)(CCl)N1CCCC1 + hydrogen chloride (Cl) | -101 |
| CSC1CCN(Br)C1 + hydrogen peroxide (OO) → CS(=O)C1CCN(Br)C1 + water (O) | -224 |